**Conformers (calculated, gas phase, atoms numbered as in the SMILES, hydrogens last, machine-learned potential, ±0.1 kcal/mol)**

**O=C(Oc1nsc(Cl)n1)c1cc([N+](=O)[O-])cc(F)c1Cl**

{"conformer": "1", "shape": "O1-C2-O3-C4 -9°; C2-O3-C4-N5 110°; O1-C2-C10-C11 -34°; C11-C12-N13-O14 180°", "energy_above_the_lowest_kcal_per_mol": 0.00}
{"conformer": "2", "shape": "O1-C2-O3-C4 -1°; C2-O3-C4-N5 102°; O1-C2-C10-C11 38°; C11-C12-N13-O14 -180°", "energy_above_the_lowest_kcal_per_mol": 0.13}
{"conformer": "3", "shape": "O1-C2-O3-C4 -150°; C2-O3-C4-N5 27°; O1-C2-C10-C11 45°; C11-C12-N13-O14 180°", "energy_above_the_lowest_kcal_per_mol": 2.12}

**O=C(Oc1ocnc1C(F)F)c1cccc2c1CCCCCC2**

{"conformer": "1", "shape": "O1-C2-O3-C4 -3°; C2-O3-C4-O5 99°; N7-C8-C9-F10 -165°; O1-C2-C12-C13 -154°", "energy_above_the_lowest_kcal_per_mol": 0.00}
{"conformer": "2", "shape": "O1-C2-O3-C4 6°; C2-O3-C4-O5 -87°; N7-C8-C9-F10 -87°; O1-C2-C12-C13 29°", "energy_above_the_lowest_kcal_per_mol": 1.17}
{"conformer": "3", "shape": "O1-C2-O3-C4 -3°; C2-O3-C4-O5 87°; N7-C8-C9-F10 -157°; O1-C2-C12-C13 -1°", "energy_above_the_lowest_kcal_per_mol": 1.45}
{"conformer": "4", "shape": "O1-C2-O3-C4 0°; C2-O3-C4-O5 122°; N7-C8-C9-F10 158°; O1-C2-C12-C13 -42°", "energy_above_the_lowest_kcal_per_mol": 1.87}
{"conformer": "5", "shape": "O1-C2-O3-C4 -3°; C2-O3-C4-O5 128°; N7-C8-C9-F10 153°; O1-C2-C12-C13 -19°", "energy_above_the_lowest_kcal_per_mol": 1.93}

**O=C(Oc1onc2c1CC[C@@H]2Cl)N1CCc2cccnc21**

{"conformer": "1", "shape": "O1-C2-O3-C4 5°; C2-O3-C4-O5 -157°; O1-C2-N13-C14 3°", "energy_above_the_lowest_kcal_per_mol": 0.00}
{"conformer": "2", "shape": "O1-C2-O3-C4 -8°; C2-O3-C4-O5 159°; O1-C2-N13-C14 -1°", "energy_above_the_lowest_kcal_per_mol": 0.01}
{"conformer": "3", "shape": "O1-C2-O3-C4 -4°; C2-O3-C4-O5 153°; O1-C2-N13-C14 -180°", "energy_above_the_lowest_kcal_per_mol": 0.62}
{"conformer": "4", "shape": "O1-C2-O3-C4 -3°; C2-O3-C4-O5 163°; O1-C2-N13-C14 -2°", "energy_above_the_lowest_kcal_per_mol": 1.02}